Geometry (computed, isolated molecules, Å, at the energy minimum)

C[Si](C)(C)[C@@H]1CS[C@@H](/N=C\c2cn[nH]c2)[C@@H]2C[C@H](Br)[C@H]21, C14H22BrN3SSi:

Rotational constants (GHz): 0.337, 0.127, 0.108

42
C[Si](C)(C)[C@@H]1CS[C@@H](/N=C\c2cn[nH]c2)[C@@H]2C[C@H](Br)[C@H]21 C14H22BrN3SSi
C -0.4065 4.2258 1.2969
Si 0.8238 2.8268 1.1896
C 1.9002 2.8364 2.7200
C 1.8960 2.9999 -0.3303
C -0.1118 1.1795 1.1298
C 0.8367 -0.0048 1.3752
S 0.0653 -1.6647 1.4204
C -0.9144 -1.6841 -0.1383
N -1.7926 -2.8279 -0.0827
C -1.4086 -3.9423 -0.5807
C -0.1469 -4.3260 -1.2067
C -0.0012 -5.4129 -2.1047
N 1.2491 -5.5644 -2.5110
N 1.9197 -4.5892 -1.8672
C 1.1402 -3.8255 -1.0807
C -1.6956 -0.3990 -0.1529
C -2.4591 0.1777 -1.3631
C -2.0024 1.5551 -0.8426
Br -1.6629 2.9387 -2.1636
C -0.8103 0.8572 -0.1758
H 0.1108 5.1834 1.3776
H -1.0457 4.2684 0.4147
H -1.0427 4.1185 2.1772
H 2.3762 3.8108 2.8420
H 1.3149 2.6403 3.6202
H 2.6927 2.0888 2.6652
H 2.4741 3.9246 -0.2848
H 1.2927 3.0283 -1.2383
H 2.6053 2.1747 -0.4168
H -0.8589 1.1947 1.9331
H 1.6246 -0.0094 0.6177
H 1.3198 0.0636 2.3498
H -0.2292 -1.7216 -0.9951
H -2.1504 -4.7381 -0.5588
H -0.7675 -6.0760 -2.4701
H 2.9117 -4.5154 -1.9980
H 1.5402 -3.0454 -0.4571
H -2.3414 -0.3819 0.7271
H -3.5264 -0.0056 -1.4435
H -1.9617 -0.0559 -2.3039
H -2.7005 1.9851 -0.1290
H -0.0574 0.7118 -0.9608

C[Si](C)(C)[C@@H]1CS[C@@H](/N=C\c2cn[nH]c2)[C@H]2C[C@H](Br)[C@@H]21, C14H22BrN3SSi:

Rotational constants (GHz): 0.416, 0.130, 0.110

42
C[Si](C)(C)[C@@H]1CS[C@@H](/N=C\c2cn[nH]c2)[C@H]2C[C@H](Br)[C@@H]21 C14H22BrN3SSi
C -0.2400 0.1801 3.1696
Si 0.2117 1.7914 2.3364
C -1.3406 2.8454 2.3328
C 1.4897 2.7278 3.3293
C 0.8028 1.6795 0.5218
C -0.3796 1.7312 -0.4714
S -1.3996 0.2221 -0.5207
C -0.1443 -1.0377 -0.9758
N 0.3263 -0.8655 -2.3311
C -0.3074 -1.4126 -3.2971
C -1.5285 -2.2100 -3.3143
C -1.9002 -3.0477 -4.3965
N -3.0619 -3.6472 -4.1945
N -3.4562 -3.1917 -2.9899
C -2.5850 -2.3374 -2.4231
C 1.0019 -0.8689 -0.0006
C 2.4200 -1.4448 -0.2148
C 2.9763 -0.1286 0.3816
Br 3.3305 -0.3160 2.2894
C 1.6375 0.5233 -0.0165
H -0.6107 0.4025 4.1732
H -1.0370 -0.3243 2.6221
H 0.6042 -0.4992 3.2687
H -1.1901 3.8016 1.8281
H -1.6286 3.0622 3.3634
H -2.1802 2.3359 1.8575
H 1.1686 2.8144 4.3693
H 2.4646 2.2445 3.3162
H 1.6063 3.7398 2.9361
H 1.3575 2.6170 0.3713
H -1.0922 2.5160 -0.2251
H -0.0161 1.9149 -1.4835
H -0.6525 -1.9974 -0.8338
H 0.1395 -1.2802 -4.2808
H -1.3512 -3.2335 -5.3047
H -4.3388 -3.4938 -2.6213
H -2.8012 -1.8611 -1.4844
H 0.6532 -1.1119 1.0029
H 2.6608 -1.5021 -1.2760
H 2.6860 -2.3690 0.2901
H 3.8890 0.2926 -0.0246
H 1.8154 0.7382 -1.0793

C[Si](C)(C)[C@@H]1CS[C@@]23CCC[C@@H]2CNC[C@H]13, C13H25NSSi:

Rotational constants (GHz): 0.701, 0.336, 0.289

41
C[Si](C)(C)[C@@H]1CS[C@@]23CCC[C@@H]2CNC[C@H]13 C13H25NSSi
C -0.0918 1.8539 -2.1093
Si 1.4021 1.7859 -0.9862
C 1.3673 3.2662 0.1578
C 2.9439 1.8949 -2.0420
C 1.5748 0.1751 -0.0091
C 1.8081 -1.0309 -0.9626
S 0.9826 -2.4922 -0.2536
C -0.3139 -1.3998 0.4242
C -1.3242 -1.0599 -0.6834
C -2.3059 -2.2497 -0.6927
C -2.1238 -2.9753 0.6637
C -1.1913 -2.0745 1.4762
C -1.9956 -0.9870 2.2136
N -1.2289 0.1435 2.7246
C -0.3836 0.7641 1.7044
C 0.5134 -0.2662 1.0266
H -1.0299 1.8394 -1.5543
H -0.1111 1.0293 -2.8226
H -0.0602 2.7826 -2.6832
H 2.1703 3.2206 0.8954
H 1.5048 4.1809 -0.4222
H 0.4227 3.3542 0.6935
H 3.0192 1.0576 -2.7371
H 3.8431 1.8960 -1.4232
H 2.9449 2.8143 -2.6299
H 2.5065 0.3363 0.5454
H 1.3895 -0.8539 -1.9552
H 2.8635 -1.2615 -1.0872
H -1.8506 -0.1357 -0.4417
H -0.8457 -0.9116 -1.6484
H -3.3296 -1.9075 -0.8349
H -2.0755 -2.9246 -1.5142
H -1.6637 -3.9510 0.5114
H -3.0718 -3.1393 1.1779
H -0.5838 -2.6284 2.1959
H -2.5296 -1.4439 3.0474
H -2.7591 -0.5902 1.5387
H -0.6379 -0.1727 3.4843
H 0.2158 1.5365 2.1862
H -1.0320 1.2674 0.9821
H 1.0669 -0.7428 1.8438

C[Si](C)(C)[C@@H]1CS[C@@]23CCC[C@H]2CNC[C@@H]13, C13H25NSSi:

Rotational constants (GHz): 0.718, 0.316, 0.284

41
C[Si](C)(C)[C@@H]1CS[C@@]23CCC[C@H]2CNC[C@@H]13 C13H25NSSi
C -1.9750 1.1080 2.8094
Si -1.8597 -0.4430 1.7723
C -0.6084 -1.6076 2.5293
C -3.5285 -1.2835 1.6999
C -1.3772 0.0508 0.0213
C -1.3715 -1.1302 -0.9726
S -0.1012 -0.7829 -2.2243
C 0.9505 -0.0659 -0.9004
C 1.6798 -1.2085 -0.1871
C 2.8381 -1.5631 -1.1510
C 3.0105 -0.3363 -2.0854
C 2.1451 0.7295 -1.4266
C 1.7444 1.9817 -2.1686
N 0.9786 2.7895 -1.2172
C -0.2654 2.1283 -0.8419
C -0.0273 0.8019 -0.1047
H -1.0173 1.6290 2.8565
H -2.7110 1.8006 2.3975
H -2.2754 0.8742 3.8321
H 0.3808 -1.1531 2.5930
H -0.5153 -2.5331 1.9592
H -0.9175 -1.8746 3.5417
H -4.2830 -0.6138 1.2836
H -3.8646 -1.5873 2.6924
H -3.4953 -2.1766 1.0736
H -2.1630 0.7439 -0.3026
H -2.3288 -1.2556 -1.4742
H -1.1240 -2.0755 -0.4858
H 2.0710 -0.8322 0.7624
H 1.0430 -2.0633 0.0321
H 2.5948 -2.4529 -1.7272
H 3.7512 -1.7726 -0.5966
H 4.0501 -0.0258 -2.1800
H 2.6389 -0.5610 -3.0865
H 2.6657 1.0742 -0.5248
H 2.6258 2.5449 -2.4763
H 1.1673 1.7236 -3.0676
H 0.7670 3.6922 -1.6195
H -0.8918 1.9100 -1.7174
H -0.8304 2.7921 -0.1844
H 0.4292 1.0242 0.8663

C[Si](C)(C)[C@@H]1CSCO1, C6H14OSSi:

Rotational constants (GHz): 2.086, 0.696, 0.634

23
C[Si](C)(C)[C@@H]1CSCO1 C6H14OSSi
C -2.0554 -0.5341 -1.1894
Si -0.3145 0.0732 -0.9205
C 0.9190 -1.1276 -1.6327
C -0.0840 1.7749 -1.6548
C -0.0257 0.2120 0.9477
C 1.3297 0.7754 1.3668
S 1.5891 0.1532 3.0593
C 0.1755 -1.0053 2.8758
O -0.1035 -1.1019 1.5057
H -2.2817 -0.6214 -2.2531
H -2.7837 0.1476 -0.7479
H -2.1922 -1.5141 -0.7319
H 0.8284 -2.1007 -1.1498
H 1.9452 -0.7816 -1.5041
H 0.7464 -1.2612 -2.7018
H 0.9384 2.1312 -1.5204
H -0.7565 2.5025 -1.1980
H -0.2909 1.7617 -2.7259
H -0.8085 0.8356 1.4060
H 1.3269 1.8631 1.3694
H 2.1359 0.4134 0.7308
H 0.4450 -1.9891 3.2484
H -0.6831 -0.6069 3.4202